Relaxed molecules: calculated positions (Å); atoms in the order of the SMILES, hydrogens last

CO[C@H]1N[C@H]1CC(C)=O

atom x y z
C1 -2.244 -0.416 -2.282
O2 -1.109 0.265 -1.775
C3 -1.390 0.880 -0.574
N4 -1.464 0.006 0.592
C5 -0.334 0.952 0.443
C6 0.999 0.311 0.220
C7 1.677 -0.064 1.522
C8 2.836 -1.018 1.413
O9 1.308 0.382 2.586
H10 -1.948 -0.874 -3.220
H11 -3.067 0.281 -2.465
H12 -2.573 -1.185 -1.580
H13 -2.116 1.685 -0.646
H14 -2.137 0.355 1.264
H15 -0.330 1.816 1.093
H16 1.672 0.990 -0.314
H17 0.890 -0.572 -0.409
H18 3.500 -0.730 0.598
H19 2.450 -2.011 1.179
H20 3.381 -1.053 2.351

Bonds of each atom but hydrogen, with their lengths:
C1: O2 1.417, H10 1.085, H11 1.094, H12 1.092
O2: C1 1.417, C3 1.378
C3: O2 1.378, N4 1.459, C5 1.468, H13 1.086
N4: C3 1.459, C5 1.481, H14 1.013
C5: C3 1.468, N4 1.481, C6 1.496, H15 1.081
C6: C5 1.496, C7 1.515, H16 1.095, H17 1.090
C7: C6 1.515, C8 1.505, O9 1.211
C8: C7 1.505, H18 1.090, H19 1.091, H20 1.085
O9: C7 1.211

Double bond: C7=O9

Angles: C1–O2–C3 111°, O2–C3–N4 116°, O2–C3–C5 119°, N4–C3–C5 61°, C3–N4–C5 60°, C3–C5–N4 59°, C3–C5–C6 121°, N4–C5–C6 115°, C5–C6–C7 112°, C6–C7–C8 116°, C6–C7–O9 122°, C8–C7–O9 122°

C=C/C=C(/C=O)C(=O)OC(C)=O

atom x y z
C1 -3.115 -2.334 0.683
C2 -1.864 -1.851 0.701
C3 -1.626 -0.428 0.605
C4 -0.440 0.220 0.580
C5 -0.491 1.688 0.451
O6 0.464 2.430 0.396
C7 0.850 -0.507 0.735
O8 0.993 -1.474 1.426
O9 1.955 0.033 0.123
C10 1.835 0.598 -1.128
C11 3.001 1.483 -1.408
O12 0.921 0.346 -1.858
H13 -3.968 -1.673 0.605
H14 -3.309 -3.394 0.747
H15 -1.015 -2.510 0.794
H16 -2.514 0.192 0.511
H17 -1.520 2.088 0.420
H18 2.945 1.845 -2.428
H19 2.972 2.314 -0.706
H20 3.926 0.934 -1.246

Bonds of each atom but hydrogen, with their lengths:
C1: C2 1.341, H13 1.082, H14 1.080
C2: C1 1.341, C3 1.446, H15 1.079
C3: C2 1.446, C4 1.352, H16 1.087
C4: C3 1.352, C5 1.475, C7 1.489
C5: C4 1.475, O6 1.211, H17 1.104
O6: C5 1.211
C7: C4 1.489, O8 1.197, O9 1.374
O8: C7 1.197
O9: C7 1.374, C10 1.378
C10: O9 1.378, C11 1.490, O12 1.197
C11: C10 1.490, H18 1.084, H19 1.088, H20 1.088
O12: C10 1.197

Double bonds: C1=C2, C3=C4, C5=O6, C7=O8, C10=O12

Angles: C1–C2–C3 120°, C2–C3–C4 128°, C3–C4–C5 117°, C3–C4–C7 122°, C5–C4–C7 122°, C4–C5–O6 126°, C4–C7–O8 124°, C4–C7–O9 117°, O8–C7–O9 119°, C7–O9–C10 120°, O9–C10–C11 110°, O9–C10–O12 122°, C11–C10–O12 127°

OCC1=C[C@H]([C@@H]2CO2)C1

atom x y z
O1 -0.497 0.976 3.428
C2 -0.722 1.584 2.171
C3 -0.480 0.660 1.032
C4 -0.041 -0.604 0.931
C5 -0.170 -0.643 -0.581
C6 1.103 -0.806 -1.346
C7 1.125 -1.384 -2.689
O8 1.542 -2.152 -1.555
C9 -0.684 0.831 -0.461
H10 -1.046 0.191 3.475
H11 -0.039 2.432 2.116
H12 -1.738 1.989 2.101
H13 0.301 -1.336 1.647
H14 -0.916 -1.343 -0.960
H15 1.903 -0.126 -1.069
H16 1.917 -1.120 -3.377
H17 0.191 -1.705 -3.136
H18 -0.042 1.571 -0.940
H19 -1.712 0.985 -0.788

Bonds of each atom but hydrogen, with their lengths:
O1: C2 1.414, H10 0.959
C2: O1 1.414, C3 1.486, H11 1.090, H12 1.096
C3: C2 1.486, C4 1.342, C9 1.517
C4: C3 1.342, C5 1.518, H13 1.080
C5: C4 1.518, C6 1.494, C9 1.566, H14 1.091
C6: C5 1.494, C7 1.462, O8 1.431, H15 1.086
C7: C6 1.462, O8 1.432, H16 1.082, H17 1.084
O8: C6 1.431, C7 1.432
C9: C3 1.517, C5 1.566, H18 1.091, H19 1.090

Double bond: C3=C4

Angles: O1–C2–C3 113°, C2–C3–C4 134°, C2–C3–C9 131°, C4–C3–C9 94°, C3–C4–C5 94°, C4–C5–C6 116°, C4–C5–C9 86°, C6–C5–C9 115°, C5–C6–C7 122°, C5–C6–O8 116°, C7–C6–O8 59°, C6–C7–O8 59°, C6–O8–C7 61°, C3–C9–C5 86°

O=C(O)C[C@H]1C[C@H]1/C=C\[N+](=O)[O-]

atom x y z
O1 0.604 1.771 -2.122
C2 -0.493 1.524 -1.698
O3 -1.303 2.463 -1.172
C4 -1.126 0.159 -1.662
C5 -1.451 -0.278 -0.253
C6 -1.258 -1.699 0.144
C7 -0.354 -0.634 0.740
C8 1.045 -0.596 0.313
C9 2.155 -0.310 0.999
N10 2.212 0.042 2.403
O11 1.190 0.044 3.078
O12 3.326 0.322 2.831
H13 -0.817 3.297 -1.210
H14 -0.443 -0.528 -2.152
H15 -2.047 0.188 -2.246
H16 -2.281 0.247 0.197
H17 -1.968 -2.163 0.810
H18 -0.816 -2.359 -0.589
H19 -0.547 -0.365 1.762
H20 1.236 -0.823 -0.729
H21 3.137 -0.301 0.559

Bonds of each atom but hydrogen, with their lengths:
O1: C2 1.202
C2: O1 1.202, O3 1.347, C4 1.505
O3: C2 1.347, H13 0.966
C4: C2 1.505, C5 1.511, H14 1.086, H15 1.091
C5: C4 1.511, C6 1.488, C7 1.522, H16 1.080
C6: C5 1.488, C7 1.519, H17 1.078, H18 1.081
C7: C5 1.522, C6 1.519, C8 1.463, H19 1.074
C8: C7 1.463, C9 1.336, H20 1.083
C9: C8 1.336, N10 1.449, H21 1.076
N10: C9 1.449, O11 1.225, O12 1.226
O11: N10 1.225
O12: N10 1.226

Double bonds: O1=C2, C8=C9, N10=O11

Angles: O1–C2–O3 123°, O1–C2–C4 125°, O3–C2–C4 112°, C2–C4–C5 112°, C4–C5–C6 120°, C4–C5–C7 121°, C6–C5–C7 61°, C5–C6–C7 61°, C5–C7–C6 59°, C5–C7–C8 120°, C6–C7–C8 118°, C7–C8–C9 131°, C8–C9–N10 126°, C9–N10–O11 120°, C9–N10–O12 115°, O11–N10–O12 124°

C=C(C)/C=C\C=C\[Si](C)(C)C

atom x y z
C1 2.136 1.615 -1.719
C2 1.213 2.585 -1.700
C3 0.889 3.397 -2.921
C4 0.491 2.966 -0.476
C5 -0.078 2.142 0.424
C6 -0.153 0.693 0.337
C7 -0.637 -0.092 1.321
Si8 -0.756 -1.945 1.207
C9 -0.141 -2.497 -0.468
C10 -2.535 -2.470 1.440
C11 0.287 -2.716 2.553
H12 2.660 1.367 -2.632
H13 2.400 1.072 -0.824
H14 1.066 4.457 -2.732
H15 1.498 3.092 -3.770
H16 -0.162 3.290 -3.188
H17 0.390 4.034 -0.311
H18 -0.557 2.588 1.289
H19 0.192 0.245 -0.588
H20 -0.964 0.411 2.231
H21 -0.748 -2.081 -1.273
H22 0.892 -2.190 -0.633
H23 -0.180 -3.584 -0.548
H24 -3.170 -2.069 0.651
H25 -2.927 -2.117 2.396
H26 -2.625 -3.558 1.427
H27 1.337 -2.442 2.442
H28 -0.041 -2.391 3.542
H29 0.218 -3.805 2.522

Bonds of each atom but hydrogen, with their lengths:
C1: C2 1.339, H12 1.082, H13 1.080
C2: C1 1.339, C3 1.502, C4 1.471
C3: C2 1.502, H14 1.091, H15 1.088, H16 1.090
C4: C2 1.471, C5 1.346, H17 1.085
C5: C4 1.346, C6 1.454, H18 1.085
C6: C5 1.454, C7 1.349, H19 1.084
C7: C6 1.349, Si8 1.860, H20 1.090
Si8: C7 1.860, C9 1.868, C10 1.869, C11 1.869
C9: Si8 1.868, H21 1.091, H22 1.090, H23 1.091
C10: Si8 1.869, H24 1.089, H25 1.092, H26 1.092
C11: Si8 1.869, H27 1.091, H28 1.091, H29 1.092

Double bonds: C1=C2, C4=C5, C6=C7

Angles: C1–C2–C3 122°, C1–C2–C4 123°, C3–C2–C4 116°, C2–C4–C5 127°, C4–C5–C6 126°, C5–C6–C7 124°, C6–C7–Si8 124°, C7–Si8–C9 109°, C7–Si8–C10 109°, C7–Si8–C11 109°, C9–Si8–C10 110°, C9–Si8–C11 110°, C10–Si8–C11 109°

C=C(C)[C@H]1C[C@@H]1/C=C/CF

atom x y z
C1 0.623 -2.260 -2.257
C2 -0.150 -1.559 -1.425
C3 -1.624 -1.390 -1.652
C4 0.373 -0.877 -0.213
C5 1.817 -0.507 -0.058
C6 0.783 0.569 -0.314
C7 0.468 1.558 0.738
C8 -0.440 1.414 1.704
C9 -0.651 2.438 2.763
F10 -1.964 2.907 2.719
H11 0.210 -2.726 -3.141
H12 1.680 -2.392 -2.072
H13 -1.881 -0.332 -1.725
H14 -2.189 -1.797 -0.812
H15 -1.948 -1.895 -2.560
H16 -0.139 -1.143 0.703
H17 2.499 -0.743 -0.860
H18 2.235 -0.555 0.937
H19 0.803 0.968 -1.322
H20 1.053 2.475 0.714
H21 -1.065 0.531 1.751
H22 -0.503 2.025 3.760
H23 0.010 3.291 2.622

Bonds of each atom but hydrogen, with their lengths:
C1: C2 1.335, H11 1.081, H12 1.081
C2: C1 1.335, C3 1.501, C4 1.486
C3: C2 1.501, H13 1.091, H14 1.091, H15 1.088
C4: C2 1.486, C5 1.499, C6 1.506, H16 1.083
C5: C4 1.499, C6 1.514, H17 1.079, H18 1.080
C6: C4 1.506, C5 1.514, C7 1.478, H19 1.084
C7: C6 1.478, C8 1.334, H20 1.088
C8: C7 1.334, C9 1.488, H21 1.083
C9: C8 1.488, F10 1.395, H22 1.089, H23 1.088
F10: C9 1.395

Double bonds: C1=C2, C7=C8

Angles: C1–C2–C3 122°, C1–C2–C4 123°, C3–C2–C4 115°, C2–C4–C5 122°, C2–C4–C6 119°, C5–C4–C6 61°, C4–C5–C6 60°, C4–C6–C5 59°, C4–C6–C7 122°, C5–C6–C7 120°, C6–C7–C8 126°, C7–C8–C9 123°, C8–C9–F10 110°

CS/C=C/[C@H](C=O)C(C)(C)C

atom x y z
C1 -0.007 0.084 -4.720
S2 0.976 -0.584 -3.366
C3 0.047 0.000 -2.007
C4 0.597 0.322 -0.831
C5 -0.211 0.690 0.378
C6 0.215 2.068 0.829
O7 -0.552 2.973 1.055
C8 -0.105 -0.344 1.539
C9 -0.645 -1.683 1.042
C10 -0.963 0.136 2.709
C11 1.338 -0.527 2.009
H12 -1.044 -0.230 -4.628
H13 0.054 1.168 -4.751
H14 0.404 -0.327 -5.639
H15 -1.031 0.015 -2.136
H16 1.678 0.319 -0.739
H17 -1.266 0.764 0.104
H18 1.304 2.221 0.942
H19 -0.051 -2.070 0.214
H20 -1.676 -1.582 0.701
H21 -0.625 -2.415 1.850
H22 -0.586 1.066 3.132
H23 -1.992 0.307 2.393
H24 -0.969 -0.617 3.498
H25 1.978 -0.897 1.209
H26 1.367 -1.258 2.819
H27 1.764 0.402 2.392

Bonds of each atom but hydrogen, with their lengths:
C1: S2 1.802, H12 1.087, H13 1.086, H14 1.087
S2: C1 1.802, C3 1.747
C3: S2 1.747, C4 1.338, H15 1.086
C4: C3 1.338, C5 1.500, H16 1.085
C5: C4 1.500, C6 1.511, C8 1.558, H17 1.093
C6: C5 1.511, O7 1.208, H18 1.105
O7: C6 1.208
C8: C5 1.558, C9 1.527, C10 1.528, C11 1.529
C9: C8 1.527, H19 1.090, H20 1.091, H21 1.090
C10: C8 1.528, H22 1.089, H23 1.090, H24 1.091
C11: C8 1.529, H25 1.089, H26 1.091, H27 1.091

Double bonds: C3=C4, C6=O7

Angles: C1–S2–C3 100°, S2–C3–C4 123°, C3–C4–C5 123°, C4–C5–C6 108°, C4–C5–C8 114°, C6–C5–C8 111°, C5–C6–O7 124°, C5–C8–C9 108°, C5–C8–C10 109°, C5–C8–C11 112°, C9–C8–C10 109°, C9–C8–C11 109°, C10–C8–C11 109°

CP(C)C=N

atom x y z
C1 1.130 0.929 0.731
P2 0.770 -0.361 -0.512
C3 -0.420 0.518 -1.604
C4 -0.436 -1.358 0.421
N5 -0.486 -1.348 1.697
H6 1.763 1.690 0.276
H7 0.218 1.384 1.113
H8 1.667 0.478 1.563
H9 0.125 1.250 -2.200
H10 -0.880 -0.191 -2.292
H11 -1.198 1.030 -1.039
H12 -1.071 -2.011 -0.190
H13 -1.182 -2.011 2.035

Bonds of each atom but hydrogen, with their lengths:
C1: P2 1.827, H6 1.089, H7 1.088, H8 1.088
P2: C1 1.827, C3 1.839, C4 1.822
C3: P2 1.839, H9 1.090, H10 1.090, H11 1.089
C4: P2 1.822, N5 1.277, H12 1.097
N5: C4 1.277, H13 1.019

Double bond: C4=N5

Angles: C1–P2–C3 101°, C1–P2–C4 100°, C3–P2–C4 98°, P2–C4–N5 122°